**Conformers, calculated (isolated molecules, atoms numbered as in the SMILES, hydrogens last, ±0.4 kJ/mol)**

**CC(=O)O/C=C\C(=O)OCCCO**

| conformer | shape | ΔE (kJ/mol) |
| --- | --- | --- |
| 1 | C1-C2-O4-C5 179°; C2-O4-C5-C6 -179°; C5-C6-C7-O8 -178°; C6-C7-O9-C10 -178°; C7-O9-C10-C11 179° | 0.0 |
| 2 | C1-C2-O4-C5 -179°; C2-O4-C5-C6 -179°; C5-C6-C7-O8 2°; C6-C7-O9-C10 180°; C7-O9-C10-C11 180° | 13.1 |
| 3 | C1-C2-O4-C5 -180°; C2-O4-C5-C6 179°; C5-C6-C7-O8 0°; C6-C7-O9-C10 180°; C7-O9-C10-C11 -82° | 13.6 |
| 4 | C1-C2-O4-C5 -180°; C2-O4-C5-C6 180°; C5-C6-C7-O8 -1°; C6-C7-O9-C10 -179°; C7-O9-C10-C11 80° | 15.3 |
| 5 | C1-C2-O4-C5 178°; C2-O4-C5-C6 177°; C5-C6-C7-O8 0°; C6-C7-O9-C10 178°; C7-O9-C10-C11 -179° | 16.7 |

**CC(=O)O/C=C\C(=O)OCCc1ccccc1**

| conformer | shape | ΔE (kJ/mol) |
| --- | --- | --- |
| 1 | C1-C2-O4-C5 -179°; C2-O4-C5-C6 -179°; C5-C6-C7-O8 0°; C6-C7-O9-C10 -179°; C7-O9-C10-C11 82° | 0.0 |
| 2 | C1-C2-O4-C5 178°; C2-O4-C5-C6 177°; C5-C6-C7-O8 0°; C6-C7-O9-C10 179°; C7-O9-C10-C11 83° | 0.2 |
| 3 | C1-C2-O4-C5 -178°; C2-O4-C5-C6 -178°; C5-C6-C7-O8 -1°; C6-C7-O9-C10 -179°; C7-O9-C10-C11 179° | 2.3 |
| 4 | C1-C2-O4-C5 -179°; C2-O4-C5-C6 -178°; C5-C6-C7-O8 -1°; C6-C7-O9-C10 179°; C7-O9-C10-C11 -176° | 2.5 |
| 5 | C1-C2-O4-C5 178°; C2-O4-C5-C6 177°; C5-C6-C7-O8 178°; C6-C7-O9-C10 180°; C7-O9-C10-C11 -82° | 3.1 |